**Computed dissociation curves of C[P@@H]CC#N and CC=O (acetaldehyde), C···C (gas phase, molecules kept rigid in the shapes that they have in contact, zero with the same shapes far apart, machine-learned potential, ±0.4 kJ/mol)**

distance (Å): interaction energy (kJ/mol)
2.81: -15
3.01: -25
3.21: -28
3.41: -27
3.61: -24
3.91: -19
4.21: -15
4.71: -10
5.21: -7
6.21: -4
7.21: -2
9.21: -1